Geometry and vibrations, calculated (gas phase, Å, at the energy minimum)

O[C@H](/C=C\Cc1ccccc1)CF, C11H13FO:

26
O[C@H](/C=C\Cc1ccccc1)CF
C 0.41 1.02 0.07
C 2.72 -1.20 2.38
C 1.35 0.01 -0.51
H -0.85 3.19 -0.99
C -0.90 1.07 -0.69
C -2.82 -0.06 -1.62
H 0.66 -1.04 1.89
H -2.98 3.26 -2.23
C 1.55 -1.53 1.49
F 2.48 -1.71 3.65
H -1.23 -1.05 -0.57
H 1.30 -3.24 2.37
H -4.26 1.18 -2.63
C -3.32 1.15 -2.09
C -1.40 2.28 -1.17
O 1.34 -2.94 1.46
C 1.83 -1.09 0.09
C -2.61 2.32 -1.86
H -3.37 -0.98 -1.79
H 2.49 -1.75 -0.46
H 0.87 2.01 0.04
C -1.62 -0.10 -0.92
H 0.21 0.80 1.12
H 1.65 0.19 -1.53
H 2.86 -0.12 2.47
H 3.63 -1.67 2.01

Vibrational wavenumbers, cm⁻¹: 1, 19, 27, 95, 116, 186, 197, 260, 303, 340, 386, 411, 442, 470, 487, 497, 582, 628, 637, 710, 747, 754, 841, 861, 904, 923, 939, 990, 995, 1007, 1009, 1019, 1038, 1051, 1091, 1100, 1126, 1138, 1173, 1200, 1209, 1225, 1250, 1275, 1286, 1308, 1338, 1346, 1366, 1389, 1424, 1462, 1484, 1491, 1502, 1533, 1633, 1654, 1717, 3033, 3045, 3066, 3086, 3132, 3148, 3171, 3171, 3173, 3186, 3195, 3207, 3821
Zero-point energy: 568 kJ/mol
Entropy at 298.15 K (vibrations below 60 cm^-1 counted as 60): 464.9 J/(mol K)
Rotational constants (GHz): 1.996, 0.308, 0.291

O[C@H](/C=C/Cc1ccccc1)Oc1ccccc1, C16H16O2:

34
O[C@H](/C=C/Cc1ccccc1)Oc1ccccc1
O 1.06 -0.85 1.84
H -2.69 0.93 -1.85
C 0.92 -0.52 0.48
H 3.16 -4.65 -2.76
C -2.77 4.35 1.50
C 2.04 -3.22 -1.63
C -2.19 3.18 -0.52
H -3.43 0.05 -0.53
H 1.80 0.07 0.24
O 0.88 -1.66 -0.34
C -3.21 1.99 1.29
C -1.31 -0.06 -0.58
H 5.24 -2.75 0.46
H 5.23 -4.35 -1.43
H -2.81 5.26 2.07
C -2.59 0.71 -0.78
H -3.60 1.07 1.71
H -1.20 -0.96 -1.17
C -2.68 1.98 0.00
H -0.41 1.17 0.86
H 1.13 -3.34 -2.20
H 0.22 -1.23 2.13
C 3.18 -3.95 -1.94
C 3.21 -2.15 0.19
H -3.68 3.15 3.03
H 3.22 -1.49 1.04
C 4.35 -2.88 -0.14
C -2.24 4.35 0.22
H -1.86 5.27 -0.21
C 2.06 -2.32 -0.57
C 4.34 -3.78 -1.19
C -0.33 0.28 0.26
H -1.77 3.18 -1.52
C -3.26 3.16 2.04

Vibrational wavenumbers, cm⁻¹: 18, 28, 42, 47, 58, 95, 153, 184, 187, 207, 252, 329, 336, 364, 389, 410, 420, 461, 505, 515, 530, 598, 619, 629, 633, 699, 704, 712, 766, 770, 785, 824, 839, 860, 872, 909, 930, 951, 966, 980, 987, 997, 1005, 1011, 1013, 1018, 1022, 1047, 1050, 1072, 1100, 1103, 1146, 1170, 1172, 1196, 1198, 1205, 1234, 1264, 1280, 1285, 1325, 1332, 1334, 1360, 1362, 1374, 1403, 1443, 1481, 1488, 1492, 1533, 1534, 1633, 1638, 1652, 1655, 1724, 3026, 3056, 3062, 3170, 3171, 3172, 3177, 3183, 3186, 3190, 3196, 3203, 3207, 3211, 3227, 3813
Zero-point energy: 737 kJ/mol
Entropy at 298.15 K (vibrations below 60 cm^-1 counted as 60): 535.8 J/(mol K)
Rotational constants (GHz): 1.303, 0.149, 0.144

O[C@H](/C=C\Cc1ccccc1)Oc1ccccc1, C16H16O2:

34
O[C@H](/C=C\Cc1ccccc1)Oc1ccccc1
C -0.18 0.85 2.04
H -2.37 0.02 0.69
C -2.63 0.40 1.66
C 0.39 1.63 -0.30
H -3.54 1.78 5.15
C 1.74 -1.98 -2.17
C 0.59 0.27 -0.89
H 3.47 0.61 -3.51
H 0.87 -2.18 -1.56
H 2.17 -4.04 -2.51
H 4.09 -3.61 -4.00
H 0.47 1.06 2.89
C -1.62 0.87 2.50
C 2.12 -0.67 -2.46
H -1.19 1.72 4.42
C 3.54 -2.79 -3.57
O -0.62 -0.30 -1.33
H 0.06 -0.15 1.68
C 3.20 -0.42 -3.30
H -0.09 2.90 1.27
O 1.50 0.45 -1.96
H 1.00 -0.44 -0.18
C 0.06 1.87 0.97
H 0.53 2.45 -0.99
C -3.96 0.43 2.07
H -5.33 0.95 3.65
H 4.74 -1.27 -4.51
H -4.73 0.06 1.42
C -1.96 1.36 3.76
C -3.29 1.39 4.17
C 2.46 -3.03 -2.73
H -1.08 0.36 -1.86
C 3.90 -1.47 -3.86
C -4.29 0.93 3.33

Vibrational wavenumbers, cm⁻¹: 8, 22, 30, 58, 65, 75, 128, 170, 215, 246, 298, 309, 343, 368, 377, 411, 420, 468, 501, 517, 550, 600, 617, 627, 628, 666, 704, 713, 752, 761, 767, 834, 838, 852, 864, 908, 931, 934, 971, 980, 991, 997, 1002, 1007, 1016, 1018, 1038, 1048, 1051, 1078, 1100, 1106, 1135, 1170, 1172, 1196, 1200, 1203, 1228, 1255, 1267, 1290, 1317, 1325, 1337, 1360, 1366, 1380, 1431, 1455, 1484, 1490, 1493, 1532, 1533, 1633, 1638, 1651, 1653, 1713, 3046, 3082, 3102, 3153, 3170, 3173, 3178, 3184, 3186, 3191, 3195, 3204, 3207, 3212, 3226, 3808
Zero-point energy: 737 kJ/mol
Entropy at 298.15 K (vibrations below 60 cm^-1 counted as 60): 536.1 J/(mol K)
Rotational constants (GHz): 1.344, 0.149, 0.143

O[C@H](/C=C/Cc1ccccc1)c1ccc(F)cc1, C16H15FO:

33
O[C@H](/C=C/Cc1ccccc1)c1ccc(F)cc1
C 1.62 -0.17 -2.06
H 2.94 0.36 2.38
H 1.67 -1.26 -2.06
H -2.22 0.99 -1.33
C 2.30 0.09 0.35
H 4.86 1.80 1.77
H 1.97 0.17 -3.04
H -4.77 -2.22 2.09
C -1.82 0.13 1.26
O -3.13 -0.71 -2.08
C -3.63 -1.27 0.51
H -4.21 -1.69 -0.29
C -3.19 -1.01 2.84
C 0.20 0.26 -1.84
C 2.54 0.38 -0.99
H 3.81 1.42 -2.36
H 1.46 -0.53 0.62
H -0.63 -1.63 -1.42
F -3.49 -1.29 4.12
C -2.13 -0.16 2.58
H -0.99 0.78 1.04
C 4.22 1.40 1.00
C 3.14 0.59 1.34
H -1.56 0.26 3.40
C -3.95 -1.57 1.84
C -2.57 -0.42 0.22
C 4.46 1.70 -0.34
C -2.19 -0.10 -1.21
C -0.79 -0.56 -1.51
H -2.82 -0.57 -2.97
H 0.01 1.33 -1.90
H 5.29 2.33 -0.61
C 3.62 1.19 -1.33

Vibrational wavenumbers, cm⁻¹: 12, 18, 37, 40, 71, 112, 181, 186, 214, 265, 284, 302, 308, 351, 384, 411, 422, 431, 464, 485, 506, 549, 584, 609, 628, 643, 712, 722, 758, 767, 813, 832, 847, 852, 861, 882, 927, 933, 963, 985, 990, 997, 1007, 1018, 1034, 1050, 1055, 1093, 1103, 1116, 1133, 1172, 1176, 1194, 1199, 1203, 1224, 1240, 1263, 1274, 1312, 1321, 1322, 1336, 1341, 1366, 1384, 1412, 1442, 1482, 1490, 1532, 1552, 1633, 1645, 1653, 1660, 1715, 2999, 3038, 3084, 3132, 3144, 3169, 3172, 3175, 3186, 3195, 3207, 3210, 3214, 3228, 3845
Zero-point energy: 703 kJ/mol
Entropy at 298.15 K (vibrations below 60 cm^-1 counted as 60): 532.4 J/(mol K)
Rotational constants (GHz): 0.656, 0.205, 0.160

O[C@H](/C=C\Cl)C(F)(F)F, C4H4ClF3O:

13
O[C@H](/C=C\Cl)C(F)(F)F
F -1.13 -0.49 2.26
Cl 2.80 -0.24 -0.64
H -1.18 1.74 1.35
H 0.80 0.63 0.91
C 0.17 0.20 -1.08
F -1.87 -1.16 0.36
F 0.07 -1.80 1.04
H 1.53 -0.26 -2.64
C -0.77 -0.77 1.00
C 1.37 -0.09 -1.58
C -0.12 0.45 0.36
H -0.66 0.27 -1.76
O -1.01 1.55 0.43

Vibrational wavenumbers, cm⁻¹: 34, 65, 155, 175, 239, 278, 326, 397, 440, 473, 548, 574, 613, 707, 752, 774, 887, 955, 1059, 1124, 1168, 1212, 1223, 1279, 1316, 1354, 1401, 1436, 1692, 3063, 3195, 3232, 3832
Zero-point energy: 215 kJ/mol
Entropy at 298.15 K (vibrations below 60 cm^-1 counted as 60): 396.3 J/(mol K)
Rotational constants (GHz): 2.250, 0.850, 0.765

O[C@H](/C=C/Cl)[C@@H]1CO1, C5H7ClO2:

15
O[C@H](/C=C/Cl)[C@@H]1CO1
Cl 3.64 0.42 1.11
C 1.35 -0.52 0.10
H -1.23 1.70 0.15
H -1.50 1.88 -1.67
C 1.96 0.03 1.13
H -1.63 -0.51 1.22
C -1.36 1.23 -0.81
O -0.67 -0.51 1.35
H 1.90 -0.76 -0.80
H -0.23 -1.92 -0.08
H 1.46 0.27 2.06
C -0.82 -0.11 -1.02
H -0.55 -0.42 -2.02
C -0.11 -0.85 0.10
O -2.22 0.07 -0.81

Vibrational wavenumbers, cm⁻¹: 58, 116, 147, 196, 271, 284, 319, 412, 477, 608, 669, 781, 837, 866, 873, 947, 961, 996, 1036, 1105, 1163, 1172, 1192, 1231, 1264, 1293, 1314, 1368, 1413, 1455, 1531, 1690, 2982, 3129, 3143, 3182, 3229, 3244, 3778
Zero-point energy: 303 kJ/mol
Entropy at 298.15 K (vibrations below 60 cm^-1 counted as 60): 379.9 J/(mol K)
Rotational constants (GHz): 4.629, 0.724, 0.690